# Computed reaction enthalpies from bond strengths (isolated molecules, 298.15 K, bond dissociation enthalpies in kcal/mol, from a machine-learned potential, ±0.4 kcal/mol)

CSC1CN1 + O → CSC1CN1O + [H][H]: ΔH 49.3 kcal/mol
  broken: N-H in CSC1CN1 94.8, O-H in O 118.6
  formed: N-O in CSC1CN1O 60.0, H-H in [H][H] 104.1